Reaction enthalpies from bond strengths, calculated (gas phase, 298.15 K, bond dissociation enthalpies in kcal/mol, machine-learned potential, ±0.5 kcal/mol):

COC(CBr)=NCC=O + [H][H] → COC(=N)CBr + CC=O; broken N-C in COC(CBr)=NCC=O 74.1, H-H in [H][H] 104.1; formed N-H in COC(=N)CBr 100.2, C-H in CC=O 95.3; ΔH 178.2 - 195.5 = -17.3 kcal/mol

C=NCC=O + BrBr → O=CBr + C=NCBr; broken C-C in C=NCC=O 69.9, Br-Br in BrBr 46.0; formed C-Br in O=CBr 67.7, C-Br in C=NCBr 56.7; ΔH 115.9 - 124.4 = -8.5 kcal/mol

CC(=O)NN1CCC(C=O)CC1 + S → CC(=O)S + NN1CCC(C=O)CC1; broken C-N in CC(=O)NN1CCC(C=O)CC1 76.2, S-H in S 90.9; formed C-S in CC(=O)S 74.1, N-H in NN1CCC(C=O)CC1 82.2; ΔH 167.1 - 156.3 = 10.8 kcal/mol